## Conformers, computed (isolated molecules, atoms numbered as in the SMILES, hydrogens last, from a machine-learned potential, ±0.004 eV)

### CN(C)[C@H]1CCC[C@H](c2ccccc2)N1

conformer	shape	relative energy (eV)
1	C1-N2-C4-C5 -177°; C7-C8-C9-C10 -77°; N2 on C4 axial; C9 on C8 equatorial	0.000
2	C1-N2-C4-C5 -58°; C7-C8-C9-C10 101°; N2 on C4 axial; C9 on C8 equatorial	0.182
3	C1-N2-C4-C5 76°; C7-C8-C9-C10 99°; N2 on C4 axial; C9 on C8 equatorial	0.190
4	C1-N2-C4-C5 -60°; C7-C8-C9-C10 -81°	0.255

### CN(C)[C@H]1CCC[C@@H](c2ccccc2)N1

conformer	shape	relative energy (eV)
1	C1-N2-C4-C5 -53°; C7-C8-C9-C10 -106°; N2 on C4 equatorial; C9 on C8 equatorial	0.000
2	C1-N2-C4-C5 165°; C7-C8-C9-C10 75°; N2 on C4 equatorial; C9 on C8 equatorial	0.030
3	C1-N2-C4-C5 171°; C7-C8-C9-C10 -1°; N2 on C4 equatorial; C9 on C8 equatorial	0.097
4	C1-N2-C4-C5 62°; C7-C8-C9-C10 77°; N2 on C4 equatorial; C9 on C8 equatorial	0.132
5	C1-N2-C4-C5 -67°; C7-C8-C9-C10 -125°; N2 on C4 equatorial; C9 on C8 equatorial	0.141

### COC(=O)[C@H]1CCC[C@H](Br)N1

conformer	shape	relative energy (eV)
1	C1-O2-C3-O4 -1°; O2-C3-C5-C6 43°; C3 on C5 equatorial; Br10 on C9 axial	0.000
2	C1-O2-C3-O4 0°; O2-C3-C5-C6 -157°; C3 on C5 axial; Br10 on C9 equatorial	0.283
3	C1-O2-C3-O4 1°; O2-C3-C5-C6 80°	0.330
4	C1-O2-C3-O4 1°; O2-C3-C5-C6 -92°; C3 on C5 equatorial; Br10 on C9 axial	0.330
5	C1-O2-C3-O4 1°; O2-C3-C5-C6 82°; C3 on C5 axial; Br10 on C9 equatorial	0.389